Acidities of Nc1cccc([SiH3])c1, computed (isolated molecules, 298.15 K, machine-learned potential, ±1.9 kJ/mol)

ion formed,atom,deprotonation enthalpy (kJ/mol)
[NH-]c1cccc([SiH3])c1,N,1515.9